Enthalpies of isomers of C8H11ClO3, calculated (gas phase, 298.15 K, ±0.2 kcal/mol)

{"isomer": "C=C[C@@H](CCl)O/C=C\\CC(=O)O", "enthalpy_above_the_lowest_of_these_kcal_per_mol": 0.0}
{"isomer": "C=C[C@@H](CCl)O/C=C/CC(=O)O", "enthalpy_above_the_lowest_of_these_kcal_per_mol": 0.2}